Calculated bonds broken and formed (gas phase, 298.15 K, bond dissociation enthalpies in kJ/mol, ±2 kJ/mol):

CC(=O)Oc1csc(C(C)=O)n1 + [H][H] → CC=O + CC(=O)Oc1cscn1: ΔH 7 kJ/mol
  broken: C-C in CC(=O)Oc1csc(C(C)=O)n1 415, H-H in [H][H] 435
  formed: C-H in CC=O 373, C-H in CC(=O)Oc1cscn1 470

CC(=O)Oc1csc(C(C)C)n1 + BrBr → CBr + CC(=O)Oc1csc(C(C)Br)n1: ΔH -18 kJ/mol
  broken: C-C in CC(=O)Oc1csc(C(C)C)n1 313, Br-Br in BrBr 192
  formed: C-Br in CBr 294, C-Br in CC(=O)Oc1csc(C(C)Br)n1 229

CC(=O)Oc1csc(C)n1 + Br → CBr + Cc1nc(OC=O)cs1: ΔH 53 kJ/mol
  broken: C-C in CC(=O)Oc1csc(C)n1 395, Br-H in Br 365
  formed: C-Br in CBr 294, C-H in Cc1nc(OC=O)cs1 413

CC(=O)Oc1csc(F)n1 + F → CC(=O)Oc1nc(F)sc1F + [H][H]: ΔH 129 kJ/mol
  broken: C-H in CC(=O)Oc1csc(F)n1 497, F-H in F 570
  formed: C-F in CC(=O)Oc1nc(F)sc1F 503, H-H in [H][H] 435